## Bonds broken and formed, calculated (gas phase, 298.15 K, bond dissociation enthalpies in kJ/mol, from a machine-learned potential, ±2 kJ/mol)

CC(=O)Oc1ccc(Br)[nH]1 + OO (hydrogen peroxide) → CC(=O)OO (peracetic acid) + Oc1ccc(Br)[nH]1: ΔH -21.9 kJ/mol
  broken: O-C in CC(=O)Oc1ccc(Br)[nH]1 443.0, O-O in OO (hydrogen peroxide) 209.5
  formed: O-O in CC(=O)OO (peracetic acid) 191.6, C-O in Oc1ccc(Br)[nH]1 482.8